Bond dissociation enthalpies of CC(=S)Cl (computed, isolated molecules, 298.15 K, machine-learned potential, ±0.016 eV):

| bond | radicals formed | bond dissociation enthalpy (eV) |
| --- | --- | --- |
| C-C | [CH3] + S=[C]Cl | 3.774 |
| C-Cl | C[C]=S + [Cl] | 3.444 |
| C-H | [CH2]C(=S)Cl + [H] | 3.753 |